# Bond lengths and angles of CP(C)[C@H]1CC[C@@H]1/N=N/c1c(N)cccc1Cl, calculated (isolated molecules, atoms numbered as in the SMILES, hydrogens last)

{"bond": "C1-P2", "length_angstrom": 1.839}
{"bond": "P2-C3", "length_angstrom": 1.836}
{"bond": "P2-C4", "length_angstrom": 1.836}
{"bond": "C4-C5", "length_angstrom": 1.551}
{"bond": "C5-C6", "length_angstrom": 1.544}
{"bond": "C6-C7", "length_angstrom": 1.537}
{"bond": "C7-N8", "length_angstrom": 1.451}
{"bond": "N8=N9", "length_angstrom": 1.256}
{"bond": "N9-C10", "length_angstrom": 1.401}
{"bond": "C10:C11", "length_angstrom": 1.419}
{"bond": "C11-N12", "length_angstrom": 1.360}
{"bond": "C11:C13", "length_angstrom": 1.406}
{"bond": "C13:C14", "length_angstrom": 1.377}
{"bond": "C14:C15", "length_angstrom": 1.396}
{"bond": "C15:C16", "length_angstrom": 1.379}
{"bond": "C16-Cl17", "length_angstrom": 1.728}
{"bond": "C7-C4", "length_angstrom": 1.553}
{"bond": "C16:C10", "length_angstrom": 1.410}

{"angle": "C1-P2-C3", "value_degrees": 99.5}
{"angle": "C1-P2-C4", "value_degrees": 98.5}
{"angle": "C3-P2-C4", "value_degrees": 99.4}
{"angle": "P2-C4-C5", "value_degrees": 118.6}
{"angle": "P2-C4-C7", "value_degrees": 117.1}
{"angle": "C5-C4-C7", "value_degrees": 87.8}
{"angle": "C4-C5-C6", "value_degrees": 88.4}
{"angle": "C5-C6-C7", "value_degrees": 88.6}
{"angle": "C6-C7-N8", "value_degrees": 116.4}
{"angle": "C6-C7-C4", "value_degrees": 88.6}
{"angle": "N8-C7-C4", "value_degrees": 114.9}
{"angle": "C7-N8-N9", "value_degrees": 111.8}
{"angle": "N8-N9-C10", "value_degrees": 117.8}
{"angle": "N9-C10-C11", "value_degrees": 126.2}